Bond dissociation enthalpies of COC(=O)CS(=O)(=O)NCC#N, computed (gas phase, 298.15 K, machine-learned potential, ±0.5 kcal/mol):

bond: radicals formed, bond dissociation enthalpy (kcal/mol)
- C-O: [CH3] + N#CCNS(=O)(=O)CC([O])=O, 92.0
- C-O: C[O] + N#CCNS(=O)(=O)C[C]=O, 102.7
- C-C: CO[C]=O + [CH2]S(=O)(=O)NCC#N, 95.1
- C-S: [CH2]C(=O)OC + N#CCN[S](=O)=O, 71.4
- N-S: COC(=O)C[S](=O)=O + N#CC[NH], 78.0
- C-N: COC(=O)CS([NH])(=O)=O + [CH2]C#N, 81.6
- C-C: [CH2]NS(=O)(=O)CC(=O)OC + [C]#N, 112.6
- C-H: [CH2]OC(=O)CS(=O)(=O)NCC#N + [H], 102.7
- C-H: COC(=O)[CH]S(=O)(=O)NCC#N + [H], 98.7
- N-H: COC(=O)CS(=O)(=O)[N]CC#N + [H], 107.1
- C-H: COC(=O)CS(=O)(=O)N[CH]C#N + [H], 88.4